# Bond lengths and angles (computed, isolated molecules, atoms numbered as in the SMILES, hydrogens last)

## CC(=O)[C@@H]1SC[C@@H](P(C)C)C[C@@H]1S(=O)(=O)c1cc(/C=N\O)sn1

| bond | length (Å) |
| --- | --- |
| C1-C2 | 1.502 |
| C2=O3 | 1.211 |
| C2-C4 | 1.525 |
| C4-S5 | 1.820 |
| S5-C6 | 1.808 |
| C6-C7 | 1.529 |
| C7-P8 | 1.870 |
| P8-C9 | 1.838 |
| P8-C10 | 1.838 |
| C7-C11 | 1.537 |
| C11-C12 | 1.530 |
| C12-S13 | 1.790 |
| S13=O14 | 1.431 |
| S13=O15 | 1.436 |
| S13-C16 | 1.779 |
| C16:C17 | 1.407 |
| C17:C18 | 1.379 |
| C18-C19 | 1.452 |
| C19=N20 | 1.281 |
| N20-O21 | 1.392 |
| C18:S22 | 1.716 |
| S22:N23 | 1.636 |
| C12-C4 | 1.525 |
| N23:C16 | 1.319 |
| C1-H24 | 1.085 |
| C1-H25 | 1.091 |
| C1-H26 | 1.090 |
| C4-H27 | 1.092 |
| C6-H28 | 1.090 |
| C6-H29 | 1.089 |
| C7-H30 | 1.097 |
| C9-H31 | 1.089 |
| C9-H32 | 1.090 |
| C9-H33 | 1.091 |
| C10-H34 | 1.091 |
| C10-H35 | 1.091 |
| C10-H36 | 1.089 |
| C11-H37 | 1.090 |
| C11-H38 | 1.089 |
| C12-H39 | 1.089 |
| C17-H40 | 1.078 |
| C19-H41 | 1.081 |
| O21-H42 | 0.961 |

| angle | value (degrees) |
| --- | --- |
| C1-C2-O3 | 122.8 |
| C1-C2-C4 | 115.4 |
| O3-C2-C4 | 121.8 |
| C2-C4-S5 | 107.5 |
| C2-C4-C12 | 117.0 |
| S5-C4-C12 | 108.8 |
| C4-S5-C6 | 97.6 |
| S5-C6-C7 | 113.5 |
| C6-C7-P8 | 111.4 |
| C6-C7-C11 | 112.9 |
| P8-C7-C11 | 118.4 |
| C7-P8-C9 | 98.4 |
| C7-P8-C10 | 106.7 |
| C9-P8-C10 | 97.6 |

## CC(=O)[C@@H]1SC[C@@H](P(C)C)C[C@H]1S(=O)(=O)c1cc(/C=N\O)sn1

| bond | length (Å) |
| --- | --- |
| C1-C2 | 1.502 |
| C2=O3 | 1.213 |
| C2-C4 | 1.525 |
| C4-S5 | 1.829 |
| S5-C6 | 1.806 |
| C6-C7 | 1.542 |
| C7-P8 | 1.860 |
| P8-C9 | 1.837 |
| P8-C10 | 1.836 |
| C7-C11 | 1.532 |
| C11-C12 | 1.530 |
| C12-S13 | 1.791 |
| S13=O14 | 1.435 |
| S13=O15 | 1.430 |
| S13-C16 | 1.773 |
| C16:C17 | 1.407 |
| C17:C18 | 1.379 |
| C18-C19 | 1.451 |
| C19=N20 | 1.281 |
| N20-O21 | 1.392 |
| C18:S22 | 1.715 |
| S22:N23 | 1.634 |
| C12-C4 | 1.532 |
| N23:C16 | 1.320 |
| C1-H24 | 1.090 |
| C1-H25 | 1.085 |
| C1-H26 | 1.089 |
| C4-H27 | 1.091 |
| C6-H28 | 1.090 |
| C6-H29 | 1.091 |
| C7-H30 | 1.095 |
| C9-H31 | 1.090 |
| C9-H32 | 1.090 |
| C9-H33 | 1.089 |
| C10-H34 | 1.090 |
| C10-H35 | 1.090 |
| C10-H36 | 1.089 |
| C11-H37 | 1.090 |
| C11-H38 | 1.089 |
| C12-H39 | 1.093 |
| C17-H40 | 1.078 |
| C19-H41 | 1.081 |
| O21-H42 | 0.960 |

| angle | value (degrees) |
| --- | --- |
| C1-C2-O3 | 122.8 |
| C1-C2-C4 | 116.2 |
| O3-C2-C4 | 120.9 |
| C2-C4-S5 | 106.0 |
| C2-C4-C12 | 112.7 |
| S5-C4-C12 | 111.5 |
| C4-S5-C6 | 96.6 |
| S5-C6-C7 | 111.9 |
| C6-C7-P8 | 110.0 |
| C6-C7-C11 | 112.1 |
| P8-C7-C11 | 115.9 |
| C7-P8-C9 | 102.6 |
| C7-P8-C10 | 100.8 |
| C9-P8-C10 | 99.3 |

## CC(=O)NCS(=O)(=O)NCF

| bond | length (Å) |
| --- | --- |
| C1-C2 | 1.502 |
| C2=O3 | 1.221 |
| C2-N4 | 1.363 |
| N4-C5 | 1.431 |
| C5-S6 | 1.816 |
| S6=O7 | 1.428 |
| S6=O8 | 1.425 |
| S6-N9 | 1.640 |
| N9-C10 | 1.420 |
| C10-F11 | 1.397 |
| C1-H12 | 1.086 |
| C1-H13 | 1.087 |
| C1-H14 | 1.089 |
| N4-H15 | 1.004 |
| C5-H16 | 1.087 |
| C5-H17 | 1.088 |
| N9-H18 | 1.017 |
| C10-H19 | 1.086 |
| C10-H20 | 1.084 |

| angle | value (degrees) |
| --- | --- |
| C1-C2-O3 | 122.6 |
| C1-C2-N4 | 116.0 |
| O3-C2-N4 | 121.4 |
| C2-N4-C5 | 120.4 |
| N4-C5-S6 | 113.3 |
| C5-S6-O7 | 106.9 |
| C5-S6-O8 | 106.6 |
| C5-S6-N9 | 106.4 |
| O7-S6-O8 | 122.0 |
| O7-S6-N9 | 106.6 |
| O8-S6-N9 | 107.3 |
| S6-N9-C10 | 118.9 |
| N9-C10-F11 | 112.1 |

## OOC[C@@H](O)CC1CC1

| bond | length (Å) |
| --- | --- |
| O1-O2 | 1.449 |
| O2-C3 | 1.415 |
| C3-C4 | 1.514 |
| C4-O5 | 1.428 |
| C4-C6 | 1.520 |
| C6-C7 | 1.506 |
| C7-C8 | 1.511 |
| C8-C9 | 1.503 |
| C9-C7 | 1.498 |
| O1-H10 | 0.969 |
| C3-H11 | 1.092 |
| C3-H12 | 1.091 |
| C4-H13 | 1.096 |
| O5-H14 | 0.960 |
| C6-H15 | 1.093 |
| C6-H16 | 1.093 |
| C7-H17 | 1.083 |
| C8-H18 | 1.080 |
| C8-H19 | 1.081 |
| C9-H20 | 1.080 |
| C9-H21 | 1.079 |

| angle | value (degrees) |
| --- | --- |
| O1-O2-C3 | 107.6 |
| O2-C3-C4 | 112.4 |
| C3-C4-O5 | 107.0 |
| C3-C4-C6 | 111.7 |
| O5-C4-C6 | 111.4 |
| C4-C6-C7 | 112.5 |
| C6-C7-C8 | 119.9 |
| C6-C7-C9 | 119.7 |
| C8-C7-C9 | 59.9 |
| C7-C8-C9 | 59.6 |
| C8-C9-C7 | 60.4 |